# Calculated bonds broken and formed (gas phase, 298.15 K, bond dissociation enthalpies in kJ/mol, ±1.9 kJ/mol)

CC(=O)[SiH2]CS + hydrogen peroxide (OO) -> methanol (CO) + O=C(O)[SiH2]CS; broken C-C in CC(=O)[SiH2]CS 321.0, O-O in hydrogen peroxide (OO) 209.5; formed C-O in methanol (CO) 384.1, C-O in O=C(O)[SiH2]CS 431.8; ΔH 530.5 - 815.9 = -285.4 kJ/mol

CC(C)C[SiH3] + chlorine (ClCl) -> CC(C)C[SiH2]Cl + hydrogen chloride (Cl); broken Si-H in CC(C)C[SiH3] 386.3, Cl-Cl in chlorine (ClCl) 242.0; formed Si-Cl in CC(C)C[SiH2]Cl 472.7, H-Cl in hydrogen chloride (Cl) 431.1; ΔH 628.3 - 903.8 = -275.5 kJ/mol

CC(C)[SiH2]CC#N + hydrogen chloride (Cl) -> N#CCCl + CC(C)[SiH3]; broken C-Si in CC(C)[SiH2]CC#N 350.4, Cl-H in hydrogen chloride (Cl) 431.1; formed C-Cl in N#CCCl 297.3, Si-H in CC(C)[SiH3] 386.9; ΔH 781.5 - 684.2 = 97.3 kJ/mol

CCC[SiH2]CC(C)=O + hydrogen fluoride (F) -> CCCF + CC(=O)C[SiH3]; broken C-Si in CCC[SiH2]CC(C)=O 366.8, F-H in hydrogen fluoride (F) 570.3; formed C-F in CCCF 474.0, Si-H in CC(=O)C[SiH3] 385.6; ΔH 937.1 - 859.6 = 77.5 kJ/mol